Electron affinities of radicals (computed, gas phase, 298.15 K, machine-learned potential, ±3 kJ/mol):

radical: anion; electron affinity (kJ/mol)
- [CH2]C(=O)Nc1cc(OC(C)=O)nc(C(F)(F)F)c1: [CH2-]C(=O)Nc1cc(OC(C)=O)nc(C(F)(F)F)c1; 248
- [CH2]C(=O)Oc1cc(NC(C)=O)cc(C(F)(F)F)n1: [CH2-]C(=O)Oc1cc(NC(C)=O)cc(C(F)(F)F)n1; 263
- [CH2]C(=O)Nc1cc(S(C)(=O)=O)cc(S(C)(=O)=O)n1: [CH2-]C(=O)Nc1cc(S(C)(=O)=O)cc(S(C)(=O)=O)n1; 269
- [CH2]S(=O)(=O)c1cc(S(C)(=O)=O)cc(NC(C)=O)n1: [CH2-]S(=O)(=O)c1cc(S(C)(=O)=O)cc(NC(C)=O)n1; 274
- [CH2]S(=O)(=O)c1cc(NC(C)=O)nc(S(C)(=O)=O)c1: [CH2-]S(=O)(=O)c1cc(NC(C)=O)nc(S(C)(=O)=O)c1; 294
- CC(=O)[N]c1cc(OC(C)=O)nc(C(F)(F)F)c1: CC(=O)[N-]c1cc(OC(C)=O)nc(C(F)(F)F)c1; 363
- CC(=O)[N]c1cc(S(C)(=O)=O)cc(S(C)(=O)=O)n1: CC(=O)[N-]c1cc(S(C)(=O)=O)cc(S(C)(=O)=O)n1; 378